**Isomers, calculated (gas phase, 298.15 K, from a machine-learned potential, ±0.8 kJ/mol)**

C8H10O

| isomer | enthalpy above the lowest of these (kJ/mol) |
| --- | --- |
| OC[C@H]1[C@H]2C=CC=C[C@H]21 | 3 |
| OC[C@@H]1[C@H]2C=CC=C[C@H]21 | 0 |

C9H14O4

| isomer | enthalpy above the lowest of these (kJ/mol) |
| --- | --- |
| COC(=O)[C@H]1CC[C@H](C(=O)OC)C1 | 2 |
| COC(=O)[C@H]1CC[C@@H](C(=O)OC)C1 | 0 |

C6H8N2O2

| isomer | enthalpy above the lowest of these (kJ/mol) |
| --- | --- |
| COC(=O)/C=N\CCC#N | 5 |
| COC(=O)/C=N/CCC#N | 0 |

C10H14N2O7S

| isomer | enthalpy above the lowest of these (kJ/mol) |
| --- | --- |
| CCO[C@H](COC)[C@H](O)OC(=O)c1nc([N+](=O)[O-])cs1 | 8 |
| CCO[C@H](COC)[C@@H](O)OC(=O)c1nc([N+](=O)[O-])cs1 | 0 |

C6H11NO3

| isomer | enthalpy above the lowest of these (kJ/mol) |
| --- | --- |
| NC(=O)CO/C=C/CCO | 7 |
| NC(=O)CO/C=C\CCO | 0 |

C8H10OS

| isomer | enthalpy above the lowest of these (kJ/mol) |
| --- | --- |
| CC[C@H]1O[C@H]1c1cccs1 | 1 |
| CC[C@H]1O[C@@H]1c1cccs1 | 0 |